**Acidities, calculated (gas phase, 298.15 K, ±1.9 kJ/mol)**

**formylcyclopentane (O=CC1CCCC1)**

| ion formed | atom | deprotonation enthalpy (kJ/mol) |
| --- | --- | --- |
| O=C[C-]1CCCC1 | C | 1529 |

**CC(C)C1CC(S)CO1**

| ion formed | atom | deprotonation enthalpy (kJ/mol) |
| --- | --- | --- |
| CC(C)C1CC([S-])CO1 | S | 1451 |

**C=CC(CF)S(C)=O**

| ion formed | atom | deprotonation enthalpy (kJ/mol) |
| --- | --- | --- |
| C=C[C-](CF)S(C)=O | C | 1470 |
| C=CC(CF)S([CH2-])=O | C | 1540 |

**NCC(O)CC1CC1**

| ion formed | atom | deprotonation enthalpy (kJ/mol) |
| --- | --- | --- |
| NCC([O-])CC1CC1 | O | 1546 |
| [NH-]CC(O)CC1CC1 | N | 1601 |

**C#CCOC(=O)OCC**

| ion formed | atom | deprotonation enthalpy (kJ/mol) |
| --- | --- | --- |
| [C-]#CCOC(=O)OCC | C | 1551 |

**COCOC(=O)CCl**

| ion formed | atom | deprotonation enthalpy (kJ/mol) |
| --- | --- | --- |
| COCOC(=O)[CH-]Cl | C | 1487 |